Distorted molecules: calculated positions (Å) and forces (kcal/mol/Å, ±0.2); atoms in the order of the SMILES, hydrogens last

FCCC[C@H](Cl)C1CCC1

Energy above the relaxed shape: 31.9 kcal/mol

24
positions, forces
F 1.700 -0.963 3.580 12.6 -11.6 7.5
C 2.086 -1.804 2.521 -85.2 68.9 -29.2
C 1.934 -0.923 1.253 148.9 -70.2 -0.6
C 0.693 -0.351 0.969 -98.9 46.2 -5.7
C 0.631 0.417 -0.383 -93.8 -5.7 65.4
Cl 1.682 1.715 -0.394 43.6 51.3 -4.1
C -0.829 0.932 -0.623 10.4 -27.3 -23.9
C -1.995 -0.066 -0.936 35.2 -85.8 50.2
C -2.546 0.801 -1.972 28.6 83.1 33.2
C -1.142 1.522 -2.014 10.6 15.1 -11.4
H 3.015 -2.210 2.667 53.6 -16.0 10.5
H 1.322 -2.545 2.450 -8.1 -20.6 5.3
H 2.289 -1.633 0.429 -12.4 17.9 14.3
H 2.780 -0.176 1.287 -22.7 -10.1 0.4
H 0.426 0.360 1.804 1.4 -10.6 -21.6
H -0.138 -1.096 0.945 12.6 7.0 -0.4
H 0.786 -0.173 -1.193 25.0 -48.3 -50.8
H -1.077 1.581 0.168 -10.6 22.7 22.0
H -2.616 -0.437 -0.071 9.6 12.6 -20.7
H -1.537 -1.012 -1.389 -11.6 25.3 10.9
H -3.207 1.533 -1.505 -8.4 -3.4 -6.2
H -2.922 0.450 -2.852 -24.8 -25.7 -49.7
H -1.071 2.629 -2.098 -6.8 -17.6 -2.1
H -0.464 1.084 -2.772 -8.6 2.8 6.8

Bond to hydrogen, length, relaxed length, force on H away from its neighbour:
C2–H11 1.024 1.089 56.5
C2–H12 1.067 1.091 19.8
C3–H13 1.144 1.094 -25.3
C3–H14 1.129 1.089 -23.7
C4–H15 1.129 1.090 -23.0
C4–H16 1.116 1.095 -14.0
C5–H17 1.014 1.091 72.5
C7–H18 1.053 1.092 33.0
C8–H19 1.128 1.087 -25.3
C8–H20 1.145 1.092 -29.9
C9–H21 1.091 1.088 0.2
C9–H22 1.019 1.088 60.9
C10–H23 1.112 1.087 -17.8
C10–H24 1.107 1.091 -11.0

CC(=O)Cc1ccnc(C=O)n1

Energy above the relaxed shape: 195.9 kcal/mol

20
positions, forces
C 0.944 2.532 -0.334 12.1 90.1 58.4
C 1.012 1.780 1.037 26.2 38.6 -4.5
O 0.797 2.294 2.139 4.2 -30.1 -49.7
C 1.522 0.364 0.789 90.2 -38.6 84.5
C 0.338 -0.478 0.697 124.2 130.3 -375.6
C -0.333 -1.164 1.396 -208.7 -221.5 280.6
C -1.452 -2.044 1.164 173.3 192.5 -316.3
N -1.921 -1.887 -0.346 -64.3 -100.6 145.0
C -1.228 -1.368 -1.243 211.5 114.7 242.2
C -1.480 -1.420 -2.536 -57.1 -49.5 50.1
O -1.047 -0.860 -3.392 114.6 131.4 -204.0
N -0.002 -0.597 -0.783 -19.8 -8.6 16.3
H 0.355 3.541 -0.118 25.3 -47.5 -12.3
H 0.437 1.991 -1.092 0.8 -15.1 -17.5
H 2.034 2.913 -0.598 -49.9 -28.5 7.1
H 2.351 0.229 -0.052 -57.2 11.1 32.2
H 2.148 -0.127 1.801 -39.5 42.7 -55.7
H -0.109 -1.130 2.470 3.7 -3.6 0.6
H -2.022 -2.389 1.774 -154.7 -100.5 158.6
H -2.241 -2.003 -2.556 -135.0 -107.5 -39.8

Bond to hydrogen, length, relaxed length, force on H away from its neighbour:
C1–H13 1.188 1.086 -55.1
C1–H14 1.060 1.091 19.8
C1–H15 1.184 1.092 -56.7
C4–H16 1.189 1.089 -63.9
C4–H17 1.287 1.087 -79.3
C6–H18 1.098 1.079 1.2
C7–H19 0.903 1.082 243.1
C10–H20 0.959 1.101 173.3